# Conformers, computed (isolated molecules, atoms numbered as in the SMILES, hydrogens last, ±0.4 kJ/mol)

## OB(O)Oc1nnn(/C=N/[C@H]2C[C@H]3C[C@H](F)[C@@H]3[C@@H](F)C2)n1

| conformer | shape | ΔE (kJ/mol) |
| --- | --- | --- |
| 1 | H22-O1-B2-O3 0°; O1-B2-O3-H23 -180°; O1-B2-O4-C5 179°; B2-O4-C5-N6 2°; N7-N8-C9-N10 -179°; N10 on C11 equatorial; C14 on C13 equatorial; C15 on C17 equatorial; F19 on C18 equatorial; hydrogen bond O3-H···N6 1.94 Å | 0.0 |
| 2 | H22-O1-B2-O3 -180°; O1-B2-O3-H23 0°; O1-B2-O4-C5 0°; B2-O4-C5-N6 -180°; N7-N8-C9-N10 179°; N10 on C11 equatorial; C14 on C13 equatorial; C15 on C17 equatorial; F19 on C18 equatorial; hydrogen bond O1-H···N21 1.96 Å | 1.4 |
| 3 | H22-O1-B2-O3 0°; O1-B2-O3-H23 180°; O1-B2-O4-C5 180°; B2-O4-C5-N6 1°; N7-N8-C9-N10 3°; N10 on C11 equatorial; C14 on C13 equatorial; C15 on C17 equatorial; F19 on C18 equatorial; hydrogen bond O3-H···N6 1.93 Å | 2.5 |
| 4 | H22-O1-B2-O3 0°; O1-B2-O3-H23 179°; O1-B2-O4-C5 179°; B2-O4-C5-N6 2°; N7-N8-C9-N10 -180°; N10 on C11 equatorial; C14 on C13 equatorial; C15 on C17 equatorial; F19 on C18 equatorial; hydrogen bond O3-H···N6 1.93 Å | 6.5 |
| 5 | H22-O1-B2-O3 180°; O1-B2-O3-H23 -180°; O1-B2-O4-C5 1°; B2-O4-C5-N6 179°; N7-N8-C9-N10 -3°; N10 on C11 equatorial; C14 on C13 equatorial; C15 on C17 equatorial; F19 on C18 equatorial; hydrogen bond O1-H···N21 1.98 Å | 24.8 |

## OB(O)Oc1nnn(/C=N/[C@H]2C[C@@H]3C[C@H](F)[C@H]3[C@@H](F)C2)n1

| conformer | shape | ΔE (kJ/mol) |
| --- | --- | --- |
| 1 | H22-O1-B2-O3 180°; O1-B2-O3-H23 0°; O1-B2-O4-C5 0°; B2-O4-C5-N6 1°; N7-N8-C9-N10 3°; N10 on C11 axial; C14 on C13 equatorial; C15 on C17 equatorial; F19 on C18 axial; hydrogen bond O1-H···N6 1.93 Å | 0.0 |
| 2 | H22-O1-B2-O3 180°; O1-B2-O3-H23 180°; O1-B2-O4-C5 1°; B2-O4-C5-N6 -1°; N7-N8-C9-N10 -179°; N10 on C11 axial; C14 on C13 equatorial; C15 on C17 equatorial; F19 on C18 axial; hydrogen bond O1-H···N6 1.95 Å | 0.3 |
| 3 | H22-O1-B2-O3 -179°; O1-B2-O3-H23 -180°; O1-B2-O4-C5 0°; B2-O4-C5-N6 -1°; N7-N8-C9-N10 2°; N10 on C11 axial; C14 on C13 equatorial; C15 on C17 equatorial; F19 on C18 axial; hydrogen bond O1-H···N6 1.95 Å | 3.5 |
| 4 | H22-O1-B2-O3 180°; O1-B2-O3-H23 180°; O1-B2-O4-C5 -179°; B2-O4-C5-N6 -179°; N7-N8-C9-N10 -2°; N10 on C11 axial; C14 on C13 equatorial; C15 on C17 equatorial; F19 on C18 axial; hydrogen bond O3-H···N21 1.98 Å | 10.2 |
| 5 | H22-O1-B2-O3 -180°; O1-B2-O3-H23 -179°; O1-B2-O4-C5 -179°; B2-O4-C5-N6 -2°; N7-N8-C9-N10 2°; hydrogen bond O3-H···N6 1.95 Å | 28.1 |

## OB(O)Oc1nnn(/C=N\[C@H]2C[C@H]3C[C@H](F)[C@@H]3[C@@H](F)C2)n1

| conformer | shape | ΔE (kJ/mol) |
| --- | --- | --- |
| 1 | H22-O1-B2-O3 -180°; O1-B2-O3-H23 0°; O1-B2-O4-C5 0°; B2-O4-C5-N6 -1°; N7-N8-C9-N10 -175°; N10 on C11 equatorial; C14 on C13 equatorial; C15 on C17 equatorial; F19 on C18 equatorial; hydrogen bond O1-H···N6 1.95 Å | 0.0 |
| 2 | H22-O1-B2-O3 0°; O1-B2-O3-H23 180°; O1-B2-O4-C5 -180°; B2-O4-C5-N6 0°; N7-N8-C9-N10 -16°; N10 on C11 equatorial; C14 on C13 equatorial; C15 on C17 equatorial; F19 on C18 equatorial; hydrogen bond O3-H···N6 1.94 Å | 2.0 |
| 3 | H22-O1-B2-O3 180°; O1-B2-O3-H23 179°; O1-B2-O4-C5 180°; B2-O4-C5-N6 -178°; N7-N8-C9-N10 15°; hydrogen bond O3-H···N21 1.99 Å | 24.5 |
| 4 | H22-O1-B2-O3 -2°; O1-B2-O3-H23 -3°; O1-B2-O4-C5 171°; B2-O4-C5-N6 -67°; N7-N8-C9-N10 -15°; N10 on C11 equatorial; C14 on C13 equatorial; C15 on C17 equatorial; F19 on C18 equatorial | 30.5 |

## C#C[C@H](CO)c1cccc(O)c1

| conformer | shape | ΔE (kJ/mol) |
| --- | --- | --- |
| 1 | C2-C3-C4-O5 175°; C3-C4-O5-H17 61°; C2-C3-C6-C7 -148°; C9-C10-O11-H21 179° | 0.0 |
| 2 | C2-C3-C4-O5 58°; C3-C4-O5-H17 -59°; C2-C3-C6-C7 31°; C9-C10-O11-H21 -1° | 0.9 |
| 3 | C2-C3-C4-O5 175°; C3-C4-O5-H17 61°; C2-C3-C6-C7 -147°; C9-C10-O11-H21 0° | 1.2 |
| 4 | C2-C3-C4-O5 176°; C3-C4-O5-H17 64°; C2-C3-C6-C7 38°; C9-C10-O11-H21 -179° | 1.4 |
| 5 | C2-C3-C4-O5 174°; C3-C4-O5-H17 61°; C2-C3-C6-C7 38°; C9-C10-O11-H21 0° | 1.5 |

## CCC/C=C\CCO

| conformer | shape | ΔE (kJ/mol) |
| --- | --- | --- |
| 1 | C1-C2-C3-C4 -64°; C2-C3-C4-C5 133°; C4-C5-C6-C7 -106°; C5-C6-C7-O8 64°; C6-C7-O8-H22 -52° | 0.0 |
| 2 | C1-C2-C3-C4 -176°; C2-C3-C4-C5 -122°; C4-C5-C6-C7 103°; C5-C6-C7-O8 -62°; C6-C7-O8-H22 52° | 0.3 |
| 3 | C1-C2-C3-C4 -68°; C2-C3-C4-C5 108°; C4-C5-C6-C7 101°; C5-C6-C7-O8 -63°; C6-C7-O8-H22 52° | 0.7 |
| 4 | C1-C2-C3-C4 -65°; C2-C3-C4-C5 117°; C4-C5-C6-C7 -112°; C5-C6-C7-O8 -177°; C6-C7-O8-H22 -179° | 7.1 |
| 5 | C1-C2-C3-C4 -65°; C2-C3-C4-C5 116°; C4-C5-C6-C7 -113°; C5-C6-C7-O8 -175°; C6-C7-O8-H22 -64° | 7.5 |

## Cc1ccc([C@H]2CC[C@@H]([N+](=O)[O-])C2=O)cc1

| conformer | shape | ΔE (kJ/mol) |
| --- | --- | --- |
| 1 | C4-C5-C6-C7 113°; C8-C9-N10-O11 -112° | 0.0 |
| 2 | C4-C5-C6-C7 89°; C8-C9-N10-O11 51° | 2.9 |
| 3 | C4-C5-C6-C7 -88°; C8-C9-N10-O11 47° | 2.9 |
| 4 | C4-C5-C6-C7 171°; C8-C9-N10-O11 -141° | 4.9 |
| 5 | C4-C5-C6-C7 -4°; C8-C9-N10-O11 -135° | 5.1 |